Calculated geometry (gas phase, Å, at the energy minimum):

**COC(=O)[C@@H]1[C@H]2[C@@H](OC(C)=O)[C@@H]12, C8H10O4**

Rotational constants (GHz): 2.482, 0.404, 0.372

22
COC(=O)[C@@H]1[C@H]2[C@@H](OC(C)=O)[C@@H]12 C8H10O4
H 0.93 -0.12 2.41
H 0.82 -2.11 0.34
O -2.99 -2.08 0.15
O -2.00 -0.12 0.66
H 4.34 1.78 -0.39
C 0.71 0.20 0.12
C -2.98 -0.87 0.12
H 3.87 2.27 -2.04
C -0.93 -0.87 1.24
H -3.60 0.57 -1.31
H -4.42 0.69 0.24
H -1.28 -1.61 1.94
C -4.04 -0.01 -0.49
C 3.83 1.49 -1.30
C 0.32 -0.16 1.52
H 4.27 0.57 -1.68
H -4.84 -0.63 -0.87
O 2.43 1.29 -1.03
C 2.18 0.35 -0.10
O 3.03 -0.28 0.47
H 0.08 0.85 -0.47
C 0.27 -1.20 0.44

**COC(=O)[C@H]1[C@@H]2[C@@H](c3ccco3)[C@H]12, C10H10O3**

Rotational constants (GHz): 3.681, 0.319, 0.300

23
COC(=O)[C@H]1[C@@H]2[C@@H](c3ccco3)[C@H]12 C10H10O3
C -1.75 3.53 0.75
H 0.31 -4.96 0.80
C 0.51 -4.80 -0.25
C -0.05 2.35 0.04
H 1.24 4.01 -0.49
C 0.81 -1.16 -0.34
H 1.65 1.25 -0.66
H 1.82 -1.18 -0.75
C -0.14 -0.08 -0.74
C -0.81 4.42 0.36
H -2.73 3.62 1.15
H 1.27 -5.48 -0.61
H -0.09 -0.17 1.57
H -1.16 -0.15 -1.05
C 0.31 3.65 -0.10
H -0.41 -4.93 -0.81
O -1.30 2.25 0.56
O 1.03 -3.48 -0.46
H -0.89 5.49 0.40
C 0.20 -2.50 -0.10
O -0.90 -2.68 0.37
C 0.66 1.09 -0.26
C 0.42 -0.09 0.63

**CO[C@@H]1[C@H]2[C@@H](Br)[C@@H]12, C5H7BrO**

Rotational constants (GHz): 4.864, 0.801, 0.737

14
CO[C@@H]1[C@H]2[C@@H](Br)[C@@H]12 C5H7BrO
H 0.17 -2.08 1.76
C -1.06 1.52 -1.05
O 0.90 -1.16 0.05
H 0.91 1.68 0.14
H 1.92 -2.17 1.47
H -0.96 2.42 -1.63
C 0.03 1.13 -0.15
H -1.12 -0.72 0.31
C -0.26 0.35 -1.43
H 0.35 0.19 -2.31
Br -2.94 1.35 -0.51
H 1.20 -0.65 2.05
C -0.20 -0.35 -0.13
C 1.05 -1.53 1.41

**CO[C@@H]1[C@@H]2[C@@H](c3ccc([N+](=O)[O-])cc3)[C@H]12, C11H11NO3**

Rotational constants (GHz): 2.473, 0.226, 0.213

26
CO[C@@H]1[C@@H]2[C@@H](c3ccc([N+](=O)[O-])cc3)[C@H]12 C11H11NO3
H 1.13 0.29 1.73
C 0.26 1.39 -1.36
C -0.82 -0.43 -0.06
N 3.13 3.66 -0.65
H 0.50 -2.01 1.03
H -3.44 -3.80 -1.10
C -1.41 -0.68 1.30
H 2.83 2.07 1.44
H -1.48 -0.53 -0.91
C 2.11 1.87 0.67
C -1.84 -2.07 1.12
C -0.47 -1.69 0.69
O 3.10 4.33 -1.68
C 1.21 2.39 -1.52
H -1.30 -0.09 2.19
H -0.46 1.21 -2.14
O 3.94 3.81 0.25
H -2.69 -4.42 0.38
C 2.12 2.61 -0.50
C 0.22 0.62 -0.19
O -2.83 -2.36 0.18
H 1.26 2.99 -2.41
C -2.64 -3.64 -0.38
H -1.68 -3.71 -0.89
C 1.15 0.87 0.82
H -1.90 -2.69 2.01